## Computed bond strengths of OB(O)n1nccn1 (gas phase, 298.15 K, some bonds left out, ±1.9 kJ/mol)

bond: radicals formed, bond dissociation enthalpy (kJ/mol)
B-O: [OH] + O[B]n1nccn1, 633.8
O-H: [O]B(O)n1nccn1 + [H], 503.7
C-H: OB(O)n1n[c]cn1 + [H], 492.7